## Reaction energies, computed (isolated molecules, 298.15 K, from a machine-learned potential, ±2 kJ/mol)

reaction	heat of reaction (kJ/mol)	Gibbs energy of reaction (kJ/mol)
COC(C)(CF)OC + methane, C -> CCF + COC(C)OC	18.1	7.2
COC(C)(CF)OC + chlorine, ClCl -> COC(CF)(CCl)OC + hydrogen chloride, Cl	-99.4	-97.0